Isomers (calculated, gas phase, 298.15 K)

C13H19NO4S (±0.8 kcal/mol):

isomer	ΔH relative to the lowest isomer listed (kcal/mol)
CC(C)(C)[C@H]1[C@@H](OC(=O)c2ccc[nH]2)[C@@H]1S(C)(=O)=O	0.0
CCCO[C@]1(C)O[C@]1(C)NS(=O)(=O)c1ccccc1	11.5

C10H11NO (±0.2 kcal/mol):

isomer	ΔH relative to the lowest isomer listed (kcal/mol)
CC(=O)/C=N\Cc1ccccc1	6.4
CC(=O)/C=N/Cc1ccccc1	0.0

C6H6BrNOS (±0.5 kcal/mol):

isomer	ΔH relative to the lowest isomer listed (kcal/mol)
CC(=O)Nc1cscc1Br	0.0
CC(=O)Nc1ccc(Br)s1	5.4
O/N=C(/CBr)c1cccs1	44.4

C16H14F2 (±0.3 kcal/mol):

isomer	ΔH relative to the lowest isomer listed (kcal/mol)
Fc1ccc([C@@H]2CC[C@@H]2c2ccc(F)cc2)cc1	2.3
Fc1ccc([C@H]2CC[C@@H]2c2ccc(F)cc2)cc1	0.0